Calculated reaction enthalpies from bond strengths (isolated molecules, 298.15 K, bond dissociation enthalpies in kJ/mol, from a machine-learned potential, ±2 kJ/mol):

CC(=O)SCC(F)(F)F + chloromethane (CCl) -> fluoromethane (CF) + CC(=O)SCC(F)(F)Cl
Broken: F-C in CC(=O)SCC(F)(F)F 527, C-Cl in chloromethane (CCl) 350
Formed: F-C in fluoromethane (CF) 461, C-Cl in CC(=O)SCC(F)(F)Cl 356
ΔH = 877 - 817 = 60 kJ/mol

CC(=O)SCC(F)F + methane (C) -> acetone (CC(C)=O) + FC(F)CS
Broken: C-S in CC(=O)SCC(F)F 318, C-H in methane (C) 438
Formed: C-C in acetone (CC(C)=O) 352, S-H in FC(F)CS 369
ΔH = 756 - 721 = 35 kJ/mol

CC(=O)SCCO + hydrogen fluoride (F) -> OCCF + CC(=O)S
Broken: C-S in CC(=O)SCCO 331, F-H in hydrogen fluoride (F) 570
Formed: C-F in OCCF 476, S-H in CC(=O)S 370
ΔH = 901 - 846 = 55 kJ/mol